Calculated bond dissociation enthalpy by substituent (gas phase, 298.15 K, from a machine-learned potential, ±3 kJ/mol)

substituent  molecule                      product                             bond dissociation enthalpy (kJ/mol)
methyl       Cc1cccc(NC(=O)Cc2ccccc2)c1    Cc1c[c]ccc1 + [NH]C(=O)Cc1ccccc1    467
bromo        O=C(Cc1ccccc1)Nc1cccc(Br)c1   [NH]C(=O)Cc1ccccc1 + Brc1c[c]ccc1   467
ethynyl      C#Cc1cccc(NC(=O)Cc2ccccc2)c1  C#Cc1c[c]ccc1 + [NH]C(=O)Cc1ccccc1  468
fluoro       O=C(Cc1ccccc1)Nc1cccc(F)c1    [NH]C(=O)Cc1ccccc1 + Fc1c[c]ccc1    468
methoxy      COc1cccc(NC(=O)Cc2ccccc2)c1   COc1c[c]ccc1 + [NH]C(=O)Cc1ccccc1   470